# Geometry and vibrations (calculated, isolated molecules, Å, at the energy minimum)

## CN[C@H]1C[C@H](SC)CC[C@H]1C(=O)O, C9H17NO2S

Harmonic vibrations (cm^-1): 49, 53, 69, 92, 136, 147, 173, 195, 202, 239, 262, 288, 321, 329, 371, 398, 433, 466, 558, 661, 694, 742, 747, 765, 793, 844, 876, 898, 932, 936, 974, 979, 1000, 1023, 1031, 1042, 1083, 1090, 1127, 1129, 1165, 1176, 1205, 1243, 1252, 1262, 1300, 1313, 1323, 1339, 1359, 1363, 1367, 1377, 1394, 1398, 1461, 1476, 1483, 1485, 1492, 1498, 1505, 1508, 1522, 1528, 1820, 2999, 3018, 3024, 3035, 3038, 3044, 3047, 3068, 3088, 3092, 3097, 3098, 3132, 3135, 3147, 3199, 3526
Zero-point energy: 163.8 kcal/mol
Entropy at 298.15 K (vibrations below 60 cm^-1 counted as 60): 494.5 J/(mol K)
Rotational constants (GHz): 1.207, 0.399, 0.333

30
CN[C@H]1C[C@H](SC)CC[C@H]1C(=O)O
H -2.0110 -0.4687 0.8218
H 1.9351 0.3322 -0.3104
C -0.9719 3.7216 1.3366
O 1.8753 -1.8892 -3.1519
H -0.3736 1.8014 -1.6872
H 0.3564 -2.7792 2.5939
H -0.1113 -0.6131 -2.3593
C -0.2918 -2.5425 1.7537
C -0.3683 -1.2717 -0.3453
C 1.2531 0.4930 -1.1511
H -0.9217 -2.1565 -0.6698
N 0.4406 -1.7069 0.8051
H -0.3579 3.3895 2.1718
H 1.8680 0.7959 -1.9980
H -1.2012 -2.0733 2.1378
C 1.5402 -1.8449 -1.9969
O 2.0616 -2.6621 -1.0791
H 0.7649 2.5064 -0.5487
C -1.3713 -0.1638 -0.0075
H 0.8119 -0.8982 1.2869
H -0.3454 4.1572 0.5626
H -1.6670 4.4786 1.6913
C 0.5321 -0.8137 -1.5008
H 1.6302 -2.4500 -0.2119
H -2.0231 -0.0061 -0.8709
C -0.6752 1.1541 0.3273
C 0.2429 1.5857 -0.8107
H -0.0859 1.0365 1.2439
H -0.5660 -3.4751 1.2636
S -1.9696 2.3632 0.7031

## CN[C@H]1C[C@H](SC)CC[C@@H]1C(=O)O, C9H17NO2S

Harmonic vibrations (cm^-1): 36, 48, 62, 77, 109, 142, 166, 178, 195, 240, 275, 290, 322, 331, 382, 423, 436, 482, 509, 590, 637, 672, 732, 745, 780, 789, 847, 878, 882, 923, 932, 973, 982, 996, 1027, 1060, 1093, 1103, 1126, 1137, 1147, 1163, 1192, 1204, 1210, 1261, 1288, 1300, 1324, 1338, 1353, 1359, 1371, 1382, 1393, 1398, 1421, 1463, 1477, 1483, 1490, 1492, 1496, 1503, 1511, 1528, 1805, 2974, 2979, 3022, 3038, 3041, 3045, 3046, 3063, 3080, 3086, 3093, 3116, 3125, 3129, 3144, 3524, 3768
Zero-point energy: 163.3 kcal/mol
Entropy at 298.15 K (vibrations below 60 cm^-1 counted as 60): 501.4 J/(mol K)
Rotational constants (GHz): 0.910, 0.474, 0.385

30
CN[C@H]1C[C@H](SC)CC[C@@H]1C(=O)O
H 0.9507 -1.6793 -0.7484
N 1.5157 1.4918 0.2512
O 0.2411 -0.8279 -3.0437
C 1.9710 2.7241 -0.3761
H 2.7073 2.5568 -1.1727
C -0.2326 0.8020 -1.3091
C -1.0945 -2.4214 3.1526
O -1.7532 0.1783 -3.0194
C -0.0262 -0.9823 1.0359
C -0.5166 -0.0491 -2.5245
H -1.8331 -0.3849 -3.7995
H 2.4163 3.3673 0.3795
H 2.2629 1.1253 0.8262
C -1.3702 -0.6786 0.3849
H 0.1610 -0.2565 1.8311
H -2.1136 -2.2633 2.8086
H -0.2080 1.8275 -1.6881
C -1.3471 0.7026 -0.2629
H 2.0571 -1.0848 0.4788
H -1.5789 -1.4497 -0.3633
H -1.1515 1.4574 0.4992
C 1.0923 -0.8985 0.0008
H 1.1290 3.2650 -0.8058
C 1.1342 0.4551 -0.7059
H -0.7831 -1.5933 3.7867
H 1.8608 0.3873 -1.5262
H -2.3075 0.9281 -0.7226
H -1.0605 -3.3409 3.7320
H -2.1718 -0.7251 1.1227
S 0.0490 -2.6332 1.7780

## FC(F)(F)[C@]1(F)NCSC[C@H]2CCN[C@@H]21, C8H12F4N2S

Harmonic vibrations (cm^-1): 60, 83, 88, 131, 174, 207, 219, 235, 273, 289, 298, 314, 364, 379, 384, 462, 472, 525, 570, 578, 596, 618, 656, 711, 724, 769, 792, 822, 844, 892, 934, 949, 976, 1002, 1039, 1048, 1059, 1099, 1113, 1144, 1164, 1184, 1212, 1220, 1249, 1254, 1258, 1276, 1297, 1309, 1320, 1329, 1343, 1369, 1381, 1398, 1437, 1452, 1474, 1482, 1496, 1527, 1529, 2943, 2959, 3032, 3057, 3068, 3093, 3105, 3113, 3126, 3128, 3543, 3613
Zero-point energy: 132.4 kcal/mol
Entropy at 298.15 K (vibrations below 60 cm^-1 counted as 60): 476.7 J/(mol K)
Rotational constants (GHz): 0.719, 0.514, 0.378

27
FC(F)(F)[C@]1(F)NCSC[C@H]2CCN[C@@H]21
H -0.6391 1.2692 0.1989
H 2.7698 0.5558 1.2524
F 1.9742 -1.3281 -1.2157
C -1.7870 -1.2918 -0.7960
H -1.4491 -2.1554 -1.3645
H -2.7303 -1.5473 -0.3151
C -1.2836 -0.7057 1.6307
H -2.2457 -0.3403 -2.7223
H 0.3713 1.6885 2.0537
F 1.5195 2.0718 -0.4881
F 2.1731 0.4692 -2.3875
C 0.9805 0.8106 2.2692
H 0.0839 -1.6310 0.2733
C -0.1525 0.4408 -0.3392
N 1.7818 0.4074 1.1315
H -0.4688 1.3346 -2.1636
H -2.6231 0.6418 -1.2939
C -1.9152 -0.0841 -1.7182
C 2.2540 -0.0289 -1.1651
H -1.8310 -1.6030 1.9208
H -1.9891 0.1283 1.6452
S -0.0630 -0.5036 2.9492
F 3.5350 0.0900 -0.7770
C -0.7040 -0.8832 0.2327
N -0.5478 0.4209 -1.7377
H 1.6470 1.0710 3.0877
C 1.3392 0.7025 -0.1612

## FC(F)(F)[C@]1(F)NCSC[C@@H]2CCN[C@H]21, C8H12F4N2S

Harmonic vibrations (cm^-1): 53, 65, 94, 151, 159, 187, 206, 258, 280, 286, 304, 315, 365, 375, 377, 435, 472, 532, 573, 577, 609, 639, 670, 718, 736, 760, 784, 820, 838, 874, 925, 942, 967, 1004, 1029, 1051, 1074, 1090, 1118, 1146, 1153, 1180, 1216, 1228, 1247, 1253, 1272, 1277, 1297, 1307, 1323, 1340, 1351, 1358, 1363, 1394, 1412, 1464, 1476, 1496, 1501, 1518, 1541, 3025, 3031, 3049, 3058, 3058, 3082, 3097, 3107, 3129, 3133, 3498, 3600
Zero-point energy: 132.5 kcal/mol
Entropy at 298.15 K (vibrations below 60 cm^-1 counted as 60): 478.4 J/(mol K)
Rotational constants (GHz): 0.747, 0.505, 0.354

27
FC(F)(F)[C@]1(F)NCSC[C@@H]2CCN[C@H]21
H -3.1847 1.5845 -0.7483
H -1.7957 -1.6205 2.0716
S -2.8799 -0.5030 0.3162
C -0.1323 0.3396 -1.4084
F -0.2496 -0.9435 -1.9723
F 1.2391 2.2171 -1.8831
H 2.2754 0.4447 1.9933
H -1.7753 0.9673 -2.3696
H -1.4789 0.1075 2.1509
H 0.2511 1.1365 0.5295
C -2.3017 1.0693 -0.3794
F 0.1929 1.3120 -3.5354
C 2.1520 -0.4524 1.3859
N -1.3487 1.0477 -1.4603
C -1.5197 -0.7508 1.4747
C 0.9322 -1.2612 1.8714
C -0.1679 -0.9835 0.8237
H 1.1475 -2.3266 1.9270
H 2.0823 -0.8007 -0.6173
H 0.6143 -0.9395 2.8640
H -1.9093 1.6545 0.4521
C 0.8306 1.0581 -2.3831
F 1.8956 0.3258 -2.6909
N 1.8716 -0.0330 0.0116
C 0.4276 0.1908 0.0068
H 3.0853 -1.0078 1.4228
H -0.2538 -1.8327 0.1467

## C=CC/C(O)=C/C(=O)CBr, C7H9BrO2

Harmonic vibrations (cm^-1): 22, 46, 69, 80, 142, 165, 199, 267, 378, 389, 445, 481, 544, 581, 645, 712, 761, 802, 895, 916, 932, 946, 951, 964, 989, 1024, 1113, 1139, 1190, 1235, 1252, 1270, 1320, 1331, 1413, 1453, 1465, 1473, 1480, 1649, 1688, 1700, 3039, 3081, 3107, 3146, 3158, 3193, 3231, 3241, 3251
Zero-point energy: 92.9 kcal/mol
Entropy at 298.15 K (vibrations below 60 cm^-1 counted as 60): 446.0 J/(mol K)
Rotational constants (GHz): 1.277, 0.469, 0.362

19
C=CC/C(O)=C/C(=O)CBr
C -1.5709 -2.6887 0.4214
C -0.2085 -2.0750 0.2071
H -0.9952 -0.0347 0.1828
C -0.1062 -0.6419 0.1313
C 1.1080 -0.0481 -0.0330
H -1.4800 -3.7630 0.5223
O 0.7693 -2.8286 0.1307
H 1.9795 -1.6956 -0.0752
C 1.3247 1.4310 -0.1310
H 2.1981 1.6603 0.4841
H 1.6056 1.6558 -1.1624
H -0.1527 2.1853 1.3213
C -0.5074 3.0757 -0.5366
Br -2.7051 -2.3440 -1.1170
C 0.1533 2.2624 0.2840
H -0.2262 3.1711 -1.5772
H -2.0778 -2.2491 1.2751
H -1.3415 3.6677 -0.1901
O 2.2330 -0.7406 -0.1377

## c1nc2c(s1)[C@H]1CCCC[C@@H]1OC2, C10H13NOS

Harmonic vibrations (cm^-1): 77, 105, 172, 198, 226, 262, 326, 356, 378, 401, 423, 475, 506, 542, 544, 625, 645, 706, 762, 806, 809, 859, 862, 885, 908, 957, 963, 1010, 1042, 1050, 1069, 1080, 1120, 1140, 1151, 1182, 1200, 1234, 1258, 1262, 1276, 1284, 1316, 1329, 1344, 1351, 1372, 1382, 1386, 1394, 1416, 1422, 1452, 1491, 1494, 1497, 1501, 1509, 1591, 2950, 2993, 3008, 3022, 3024, 3029, 3040, 3071, 3083, 3087, 3098, 3109, 3230
Zero-point energy: 137.4 kcal/mol
Entropy at 298.15 K (vibrations below 60 cm^-1 counted as 60): 418.0 J/(mol K)
Rotational constants (GHz): 1.370, 0.562, 0.414

26
c1nc2c(s1)[C@H]1CCCC[C@@H]1OC2
H -2.1036 -3.5291 -2.9751
H 1.8827 -0.2815 2.3749
C -0.2939 0.9267 0.1475
S -0.4609 -2.9000 -1.2616
H 1.9266 -0.4554 -0.6756
O -1.6970 1.1299 0.1372
H -0.1169 1.4655 2.1980
C -2.3074 0.6049 -1.0294
N -2.4296 -1.5819 -2.2547
C 2.2105 0.0872 1.3986
H 0.0712 2.8135 1.0831
H -0.3196 -0.8352 1.3453
C 1.5507 -0.7525 0.3082
C -1.8203 -0.7808 -1.3213
C -0.7382 -1.3056 -0.6825
H -2.1081 1.2564 -1.8889
H 2.2658 1.9584 0.3428
C 0.0382 -0.5535 0.3484
H -3.3804 0.5998 -0.8495
C -1.8125 -2.7257 -2.3169
H 1.7937 -1.8094 0.4356
H 0.1197 1.2364 -0.8252
C 1.8374 1.5625 1.2682
H 2.2751 2.1348 2.0864
C 0.3232 1.7654 1.2437
H 3.2939 -0.0307 1.3626